Computed positions (Å), a relaxed molecule. Atoms in no particular order

{"atoms": ["H", "H", "N", "H", "C", "O", "H", "N", "C", "H", "C", "O", "C", "C", "C", "H", "H", "C", "H", "H", "H", "H", "H", "H", "H", "C"],
 "positions": [[1.263, -0.676, -1.109], [-2.737, -3.803, 0.037], [-1.026, 0.603, 1.061], [1.056, 3.215, 0.687], [0.993, 2.489, 1.51], [-1.137, -2.49, 0.087], [-0.665, 2.093, -0.625], [1.249, 1.124, 1.062], [0.554, -0.799, -0.294], [-1.763, 0.104, 0.58], [0.17, 0.592, 0.245], [-0.11, 1.363, -0.915], [2.548, 1.085, 0.402], [-2.418, -2.487, -1.739], [-2.225, -3.039, -0.519], [1.034, -1.361, 0.506], [-3.2, -2.735, -2.434], [-0.622, -1.564, -0.778], [0.011, 2.559, 1.967], [2.86, 0.063, 0.209], [-0.842, 0.129, 1.936], [3.28, 1.532, 1.072], [1.745, 2.755, 2.25], [-1.201, -0.874, -2.749], [2.554, 1.647, -0.54], [-1.372, -1.522, -1.908]]}

SMILES: CN(C)[C@@](N)(O)Cc1ccco1